Calculated torsional profiles of C=CC/C(C)=N/C (isolated molecules, the rest relaxed at each angle, atoms numbered as in the SMILES, hydrogens last, from a machine-learned potential, ±0.4 kJ/mol)

| C1-C2-C3-C4 angle (degrees) | relative energy (kJ/mol) |
| --- | --- |
| 0 | 4 |
| 15 | 3 |
| 30 | 4 |
| 45 | 6 |
| 60 | 8 |
| 75 | 7 |
| 90 | 4 |
| 105 | 1 |
| 120 | 0 |
| 135 | 2 |
| 150 | 5 |
| 165 | 9 |
| 180 | 11 |
| 195 | 9 |
| 210 | 5 |
| 225 | 2 |
| 240 | 0 |
| 255 | 1 |
| 270 | 4 |
| 285 | 7 |
| 300 | 8 |
| 315 | 6 |
| 330 | 4 |
| 345 | 3 |